Computed tautomeric equilibria (isolated molecules, 298.15 K, ±0.4 to 0.9 kcal/mol)

tautomer A: tautomer B; ΔH (A to B) (kcal/mol); ΔG (A to B) (kcal/mol)
O=C(O)Cc1ncsn1: O=C(O)C=C1N=CSN1; 14.4; 15.0
O=C(O)Cc1ncsn1: OC(O)=Cc1ncsn1; 11.0; 12.1
O=C(O)Cn1cncn1: OC(O)=Cn1cncn1; 15.6; 15.7
O=C(O)N(C(=O)Nc1cc[nH]c1)C1CNc2sc(O)nc21: O=C1NC2C(=NCC2N(C(=O)O)C(O)=Nc2cc[nH]c2)S1; -0.6; 0.0
O=C(O)N(C(=O)Nc1cc[nH]c1)C1CNc2sc(O)nc21: O=C(O)N(C(O)=Nc1cc[nH]c1)C1CN=C2SC(O)=NC21; 15.8; 16.3
O=C(O)N(C(=O)Nc1cc[nH]c1)C1CNc2sc(O)nc21: O=C1NC2C(=NCC2N(C(=O)O)C(=O)Nc2cc[nH]c2)S1; -13.5; -13.2
O=C(O)N(C(=O)Nc1cc[nH]c1)C1CNc2sc(O)nc21: O=C(O)N(C(=O)Nc1cc[nH]c1)C1CN=C2SC(O)=NC21; -0.4; 0.0
O=C(O)NC(=O)c1nncc(OC(F)(F)F)n1: O=C(N=C(O)O)c1nncc(OC(F)(F)F)n1; 15.9; 15.9
O=C(O)NC(=O)c1nncc(OC(F)(F)F)n1: O=C(O)N=C(O)c1nncc(OC(F)(F)F)n1; 14.0; 13.9
O=C(O)NNc1nc2c(nc1NO)CC2: O=NC1=C(NNC(=O)O)NC2=C(CC2)N1; 27.7; 27.4
O=C(O)NNc1nc2c(nc1NO)CC2: O=NC1=C(NN=C(O)O)NC2=C(CC2)N1; 39.3; 39.1
O=C(O)NNc1nc2c(nc1NO)CC2: ON=c1[nH]c2c([nH]c1=NN=C(O)O)CC2; 12.7; 11.3
O=C(O)NNc1nc2c(nc1NO)CC2: O=C(O)NNC1=C(NO)NC2=CCC2=N1; 28.7; 28.6
O=C(O)NS(=O)(=O)c1ccc2cc(F)ccc2c1: O=S(=O)(N=C(O)O)c1ccc2cc(F)ccc2c1; 7.1; 7.9
O=C(O)OC(Sc1cnc(B(O)O)cn1)c1cn[nH]n1: O=C(O)OC(Sc1cnc(B(O)O)cn1)c1cnn[nH]1; 3.9; 3.9
O=C(O)OC(Sc1cnc(B(O)O)cn1)c1cn[nH]n1: O=C(O)OC(Sc1cnc(B(O)O)cn1)c1c[nH]nn1; 5.7; 5.9
O=C(O)SC(CC(=O)c1conn1)c1cccc(C(F)F)c1: O=C(O)SC(C=C(O)c1conn1)c1cccc(C(F)F)c1; 5.8; 6.4
O=C(O)Sc1nnc[nH]1: O=C(O)Sc1nc[nH]n1; -4.1; -4.1
O=C(O)Sc1nnc[nH]1: O=C(O)Sc1ncn[nH]1; -5.3; -5.2
O=C(O)c1[nH]ccc1Cc1c[nH]nn1: O=C(O)C1N=CC=C1Cc1c[nH]nn1; 18.4; 17.7
O=C(O)c1[nH]ccc1Cc1c[nH]nn1: O=C(O)C1N=CC=C1Cc1cnn[nH]1; 17.4; 17.2
O=C(O)c1[nH]ccc1Cc1c[nH]nn1: O=C(O)C1=NC=CC1Cc1c[nH]nn1; 20.4; 19.6
O=C(O)c1[nH]ccc1Cc1c[nH]nn1: OC(O)=C1N=CC=C1Cc1cn[nH]n1; 17.3; 17.6